Calculated positions (Å), a relaxed molecule. Atoms in no particular order

16
C7H5N3O
H 0.85 0.97 1.96
O 3.08 -0.32 1.99
N -3.15 1.29 -0.69
C -1.17 0.21 -0.65
C 2.62 -0.80 0.98
H 3.18 -1.55 0.41
C 0.86 -1.05 -0.75
H -0.73 -1.20 -2.20
C 1.30 -0.44 0.42
C -0.37 -0.73 -1.29
C 0.49 0.51 1.05
H -1.37 1.57 1.01
C -0.74 0.83 0.52
N -2.42 0.48 -1.27
N -3.90 2.02 -0.25
H 1.49 -1.79 -1.24

Bonds of each atom but hydrogen, with their lengths:
O2: C5 1.21
N3: N14 1.24, N15 1.14
C4: C10 1.39, C13 1.39, N14 1.42
C5: O2 1.21, H6 1.10, C9 1.48
C7: C9 1.39, C10 1.38, H16 1.09
C9: C5 1.48, C7 1.39, C11 1.40
C10: C4 1.39, C7 1.38, H8 1.09
C11: H1 1.08, C9 1.40, C13 1.38
C13: C4 1.39, C11 1.38, H12 1.09
N14: N3 1.24, C4 1.42
N15: N3 1.14

Double bonds: O2=C5, N3=N14, N3=N15
Aromatic bonds: C4:C10, C4:C13, C7:C9, C7:C10, C9:C11, C11:C13

SMILES: [N-]=[N+]=Nc1ccc(C=O)cc1

Atoms in the order of the SMILES: N15, N3, N14, C4, C13, C11, C9, C5, O2, C7, C10